## Isomers, calculated (gas phase, 298.15 K)

### C7H6F3N (±0.009 eV)

| isomer | relative enthalpy (eV) |
| --- | --- |
| C#CC/C=C\C=N/C(F)(F)F | 0.256 |
| C#CC/C=C/C=N\C(F)(F)F | 0.104 |
| C#CC/C=C\C=N\C(F)(F)F | 0.095 |
| C#CC/C=C/C=N/C(F)(F)F | 0.000 |

### C9H7F3O3 (±0.03 eV)

| isomer | relative enthalpy (eV) |
| --- | --- |
| FC(F)(F)c1ccc([C@@H]2COOO2)cc1 | 5.818 |
| O=C(Cc1ccc(C(F)(F)F)cc1)OO | 2.673 |
| O=C(/C=C/OC(F)(F)F)Cc1ccco1 | 2.053 |
| O=C(Cc1ccco1)C(=O)CC(F)(F)F | 1.655 |
| O=C(CCC(=O)C(F)(F)F)c1ccco1 | 1.615 |
| CC(=O)c1cc(O)cc(OC(F)(F)F)c1 | 0.652 |
| COc1ccc(C(=O)O)c(C(F)(F)F)c1 | 0.601 |
| O=C(O)COc1cccc(C(F)(F)F)c1 | 0.551 |
| COC(=O)c1ccc(OC(F)(F)F)cc1 | 0.489 |
| O=C(O)Cc1ccc(OC(F)(F)F)cc1 | 0.148 |
| O=C(O)c1cccc(COC(F)(F)F)c1 | 0.039 |
| Cc1cc(OC(F)(F)F)ccc1C(=O)O | 0.000 |

### C8H8O2 (±0.009 eV)

| isomer | relative enthalpy (eV) |
| --- | --- |
| CC#C[C@@H](C=O)/C=C\C=O | 0.134 |
| CC#C[C@@H](C=O)/C=C/C=O | 0.000 |

### C14H25N5O2S (±0.014 eV)

| isomer | relative enthalpy (eV) |
| --- | --- |
| NN[C@@H]1C[C@@H]2CSC[C@H](CO)[C@@H]2C[C@@H]1NCOc1cnc[nH]1 | 0.258 |
| NN[C@@H]1C[C@@H]2CSC[C@@H](CO)[C@H]2C[C@H]1NCOc1cnc[nH]1 | 0.071 |
| NN[C@@H]1C[C@H]2CSC[C@@H](CO)[C@@H]2C[C@@H]1NCOc1cnc[nH]1 | 0.058 |
| NN[C@@H]1C[C@@H]2CSC[C@H](CO)[C@H]2C[C@@H]1NCOc1cnc[nH]1 | 0.000 |

### C10H15FN4OS (±0.012 eV)

| isomer | relative enthalpy (eV) |
| --- | --- |
| C[C@@]1(CSc2ccn[nH]2)NC[C@@H](F)[C@H]1/C=N\O | 0.090 |
| C[C@@]1(CSc2ccn[nH]2)NC[C@@H](F)[C@@H]1/C=N/O | 0.048 |
| C[C@@]1(CSc2ccn[nH]2)NC[C@H](F)[C@@H]1/C=N/O | 0.019 |
| C[C@@]1(CSc2ccn[nH]2)NC[C@@H](F)[C@H]1/C=N/O | 0.000 |

### C12H13FO3S (±0.012 eV)

| isomer | relative enthalpy (eV) |
| --- | --- |
| C=C[C@@H](OC(=O)Cc1ccc(F)cc1)[S@@](C)=O | 0.025 |
| C=C[C@@H](OC(=O)Cc1ccc(F)cc1)[S@](C)=O | 0.000 |

### C6H12O2S (±0.008 eV)

| isomer | relative enthalpy (eV) |
| --- | --- |
| CC[C@@H]1C[C@@H]1S(C)(=O)=O | 0.094 |
| CC[C@@H]1C[C@H]1S(C)(=O)=O | 0.000 |

### C6H8F2O2S (±0.009 eV)

| isomer | relative enthalpy (eV) |
| --- | --- |
| CS[C@@H](O)/C=C\C(=O)C(F)F | 0.098 |
| CS[C@@H](O)/C=C/C(=O)C(F)F | 0.000 |